**Geometry (calculated, isolated molecules, Å, at the energy minimum)**

9
C3H4O2
O 0.42 -0.64 -1.92
H 1.72 0.56 -0.83
H 0.26 1.32 -1.46
C -0.55 -0.02 1.35
H 0.57 -1.46 -1.47
C -0.01 0.20 0.29
H -2.01 -0.09 2.51
O -1.06 -0.28 2.53
C 0.65 0.41 -0.99

Structure: OC#CCO

8
C3H3BrO
H 1.86 0.62 -0.09
C 0.27 0.09 0.89
O 1.66 0.03 0.64
H -0.01 1.06 1.32
Br -2.14 -0.63 -2.79
C -0.54 -0.16 -0.30
C -1.18 -0.34 -1.31
H 0.07 -0.67 1.64

Structure: OCC#CBr

15
C4H7BO3
H -0.18 -0.47 -2.43
C -0.70 -0.18 -0.41
H -0.97 0.53 2.95
C -1.09 -0.57 0.66
H -1.46 -2.09 2.07
O 2.11 0.44 -0.29
C -1.60 -1.02 1.96
O 2.13 1.12 -2.53
H -0.60 1.18 -2.02
H 1.53 0.09 0.39
C -0.09 0.29 -1.65
H 3.05 1.29 -2.33
O -0.91 -0.42 3.05
H -2.67 -0.82 2.02
B 1.45 0.63 -1.46

Structure: OCC#CCB(O)O

18
C8H8O2
C 2.95 -1.73 -0.07
C -2.76 2.18 0.32
H -3.71 2.68 0.21
C -0.78 -0.38 -1.20
O -2.50 1.21 -0.61
C -1.74 2.29 1.19
H 0.19 1.12 1.24
H 2.22 -3.21 0.94
H 3.32 -1.10 0.74
C 1.64 -1.24 -0.49
H -1.49 -1.21 -1.18
H -1.68 2.98 2.02
C -1.27 0.71 -0.30
C 0.54 -0.86 -0.81
H 3.66 -1.66 -0.89
O 2.94 -3.09 0.32
H -0.76 -0.02 -2.23
C -0.76 1.33 0.79

Structure: OCC#CCc1ccco1